## Bond strengths of SC1CN(Cl)CCO1 (calculated, gas phase, 298.15 K, some bonds left out, machine-learned potential, ±1.9 kJ/mol)

bond: radicals formed | bond dissociation enthalpy (kJ/mol)
C-S: [SH] + ClN1C[CH]OCC1 | 298
Cl-N: SC1C[N]CCO1 + [Cl] | 237
S-H: [S]C1CN(Cl)CCO1 + [H] | 360
C-H: S[C]1CN(Cl)CCO1 + [H] | 389
C-H: SC1CN(Cl)C[CH]O1 + [H] | 406